## Enthalpies of homolysis (computed, isolated molecules, 298.15 K, from a machine-learned potential, ±0.6 kcal/mol)

### C=CC(CC(C=C)C1CO1)OC(F)(F)F

bond	radicals formed	enthalpy of homolysis (kcal/mol)
C-F	C=CC(CC(C=C)C1CO1)O[C](F)F + fluorine atom, [F]	128.0
C-H	[CH]=CC(CC(C=C)C1CO1)OC(F)(F)F + hydrogen atom, [H]	112.3
C-H	[CH]=CC(CC(C=C)OC(F)(F)F)C1CO1 + hydrogen atom, [H]	112.0
C-H	C=[C]C(CC(C=C)C1CO1)OC(F)(F)F + hydrogen atom, [H]	110.7
C-H	C=[C]C(CC(C=C)OC(F)(F)F)C1CO1 + hydrogen atom, [H]	108.7
C-O	C=CC([O])CC(C=C)C1CO1 + F[C](F)F	106.1
C-H	C=CC(CC(C=C)C1[CH]O1)OC(F)(F)F + hydrogen atom, [H]	104.7
C-H	C=CC(CC(C=C)[C]1CO1)OC(F)(F)F + hydrogen atom, [H]	103.2
C-H	C=CC([CH]C(C=C)C1CO1)OC(F)(F)F + hydrogen atom, [H]	101.0
C-C	vinyl radical, [CH]=C + C=CC(C[CH]OC(F)(F)F)C1CO1	99.6
C-C	C=CC(C[CH]C1CO1)OC(F)(F)F + vinyl radical, [CH]=C	97.6
C-H	C=C[C](CC(C=C)C1CO1)OC(F)(F)F + hydrogen atom, [H]	86.2
C-O	C=C[CH]CC(C=C)C1CO1 + [O]C(F)(F)F	85.5
C-H	C=C[C](CC(C=C)OC(F)(F)F)C1CO1 + hydrogen atom, [H]	82.1
C-C	C=C[CH]CC(C=C)OC(F)(F)F + [CH]1CO1	81.6
C-C	C=C[CH]OC(F)(F)F + [CH2]C(C=C)C1CO1	76.6
C-C	[CH2]C(C=C)OC(F)(F)F + C=C[CH]C1CO1	75.9

### CC(=O)CCOC(=O)CC(C)(C)C

bond	radicals formed	enthalpy of homolysis (kcal/mol)
C-H	[CH2]C(C)(C)CC(=O)OCCC(C)=O + hydrogen atom, [H]	102.7
C-O	CC(=O)CC[O] + CC(C)(C)C[C]=O	100.1
C-H	CC(=O)C[CH]OC(=O)CC(C)(C)C + hydrogen atom, [H]	98.3
C-H	[CH2]C(=O)CCOC(=O)CC(C)(C)C + hydrogen atom, [H]	96.3
C-H	CC(=O)CCOC(=O)[CH]C(C)(C)C + hydrogen atom, [H]	95.4
C-C	CC(=O)CCO[C]=O + [CH2]C(C)(C)C	94.3
C-H	CC(=O)[CH]COC(=O)CC(C)(C)C + hydrogen atom, [H]	94.1
C-O	[CH2]CC(C)=O + CC(C)(C)CC([O])=O	89.0
C-C	C[C](C)CC(=O)OCCC(C)=O + methyl radical, [CH3]	86.8
C-C	methyl radical, [CH3] + CC(C)(C)CC(=O)OCC[C]=O	85.5
C-C	acetyl radical, C[C]=O + [CH2]COC(=O)CC(C)(C)C	84.7
C-C	[CH2]C(C)=O + [CH2]OC(=O)CC(C)(C)C	84.3
C-C	[CH2]C(=O)OCCC(C)=O + tert-butyl radical, C[C](C)C	83.4